## Reaction thermochemistry, computed (gas phase, 298.15 K, ±3 kJ/mol)

reaction	heat of reaction (kJ/mol)	Gibbs energy of reaction (kJ/mol)
O=C(O)CC(=O)NO + C (methane) -> CCC(=O)NO + O=CO (formic acid)	37.7	28.9
O=C(O)CC(=O)NO + CN (methylamine) -> CNC(=O)CC(=O)NO + O (water)	-35.9	-33.1
O=C(O)CC(=O)NO + C (methane) -> CCC(=O)O (propionic acid) + O=CNO	35.7	25.8
O=C(O)CC(=O)NO + O (water) -> NO (hydroxylamine) + O=C(O)CC(=O)O (malonic acid)	22.9	18.0
O=C(O)CC(=O)NO + ClCl (chlorine) -> O=C(O)C(Cl)C(=O)NO + Cl (hydrogen chloride)	-85.7	-84.1
O=C(O)CC(=O)NO -> CC(=O)NO + O=C=O (carbon dioxide)	-32.5	-77.8
O=C(O)CC(=O)NO + CO (methanol) -> COC(=O)CC(=O)NO + O (water)	-22.7	-17.3
CCCCCCN(C)C + ClCl (chlorine) -> CCCCCCN(C)CCl + Cl (hydrogen chloride)	-143.2	-140.2
CCCCCCN(C)C + C (methane) -> CC (ethane) + CCCCCN(C)C	11.2	7.8
CCCCCCN(C)C + ClCl (chlorine) -> CCCCCC(Cl)N(C)C + Cl (hydrogen chloride)	-154.1	-152.0
CCCCCCN(C)C + C (methane) -> CCCC (butane) + CCCN(C)C	11.5	4.7
CCOC=C[Si](C)(C)C + C=CC=C (1,3-butadiene) -> CCOC1CC=CCC1[Si](C)(C)C	-141.0	-78.7
CCOC=C[Si](C)(C)C + O (water) -> CCOCC(O)[Si](C)(C)C	-2.2	43.1
CCOC=C[Si](C)(C)C + Cl (hydrogen chloride) -> CCOC(Cl)C[Si](C)(C)C	-61.0	-16.2
CCOC=C[Si](C)(C)C + [H][H] (hydrogen) -> CCOCC[Si](C)(C)C	-95.9	-60.2
CCOC=C[Si](C)(C)C + O (water) -> CCOC(O)C[Si](C)(C)C	-51.2	-4.4
CCOC=C[Si](C)(C)C + Cl (hydrogen chloride) -> CCOCC(Cl)[Si](C)(C)C	-32.4	11.9
CCOC=C[Si](C)(C)C + Br (hydrogen bromide) -> CCOCC(Br)[Si](C)(C)C	-44.8	0.0
CCOC=C[Si](C)(C)C + C (methane) -> CC (ethane) + COC=C[Si](C)(C)C	29.4	25.4
C1CC2CSCC2C1 + OO (hydrogen peroxide) -> O=S1CC2CCCC2C1 + O (water)	-216.5	-210.3
C1CC2CSCC2C1 + ClCl (chlorine) -> ClC1CCC2CSCC12 + Cl (hydrogen chloride)	-133.2	-131.2
C1CC2CSCC2C1 + ClCl (chlorine) -> ClC1CC2CSCC2C1 + Cl (hydrogen chloride)	-124.3	-123.5
CC(C)(C)C1CCN(O)C1 + C (methane) -> CC(C)C (isobutane) + CC1CCN(O)C1	16.9	6.6
CC(C)(C)C1CCN(O)C1 + ClCl (chlorine) -> CC(C)(C)C1(Cl)CCN(O)C1 + Cl (hydrogen chloride)	-130.5	-125.5
CC(C)(C)C1CCN(O)C1 + ClCl (chlorine) -> CC(C)(C)C1CCN(O)C1Cl + Cl (hydrogen chloride)	-144.2	-140.0
O=P(O)(O)Oc1cccc(C(F)F)c1 + ClCl (chlorine) -> O=P(O)(O)Oc1cc(C(F)F)ccc1Cl + Cl (hydrogen chloride)	-113.9	-110.5
O=P(O)(O)Oc1cccc(C(F)F)c1 + ClCl (chlorine) -> O=P(O)(O)Oc1ccc(Cl)c(C(F)F)c1 + Cl (hydrogen chloride)	-115.8	-112.9
O=P(O)(O)Oc1cccc(C(F)F)c1 + O (water) -> O=P(O)(O)O (phosphoric acid) + Oc1cccc(C(F)F)c1	-5.8	-10.7
O=P(O)(O)Oc1cccc(C(F)F)c1 + C (methane) -> Cc1cccc(OP(=O)(O)O)c1 + FCF	21.2	9.9
O=P(O)(O)Oc1cccc(C(F)F)c1 + ClCl (chlorine) -> O=P(O)(O)Oc1cccc(C(F)(F)Cl)c1 + Cl (hydrogen chloride)	-124.2	-119.7
O=P(O)(O)Oc1cccc(C(F)F)c1 + O[N+](=O)[O-] (nitric acid) -> O=[N+]([O-])c1cc(OP(=O)(O)O)cc(C(F)F)c1 + O (water)	-117.3	-110.5
O=P(O)(O)Oc1cccc(C(F)F)c1 + O[N+](=O)[O-] (nitric acid) -> O=[N+]([O-])c1c(OP(=O)(O)O)cccc1C(F)F + O (water)	-105.4	-93.4
COC(=O)c1cccc(CCC#N)c1 + O[N+](=O)[O-] (nitric acid) -> COC(=O)c1cc(CCC#N)cc([N+](=O)[O-])c1 + O (water)	-120.5	-114.3
COC(=O)c1cccc(CCC#N)c1 + ClCl (chlorine) -> COC(=O)c1cccc(CC(Cl)C#N)c1 + Cl (hydrogen chloride)	-101.0	-98.2
COC(=O)c1cccc(CCC#N)c1 + ClCl (chlorine) -> COC(=O)c1ccc(Cl)c(CCC#N)c1 + Cl (hydrogen chloride)	-124.3	-121.4
COC(=O)c1cccc(CCC#N)c1 + ClCl (chlorine) -> COC(=O)c1cccc(C(Cl)CC#N)c1 + Cl (hydrogen chloride)	-115.2	-112.4
COC(=O)c1cccc(CCC#N)c1 + C (methane) -> CC#N (acetonitrile) + CCc1cccc(C(=O)OC)c1	8.0	1.1
COC(=O)c1cccc(CCC#N)c1 + O (water) -> CO (methanol) + N#CCCc1cccc(C(=O)O)c1	20.9	15.5
COC(=O)c1cccc(CCC#N)c1 + O[N+](=O)[O-] (nitric acid) -> COC(=O)c1ccc([N+](=O)[O-])c(CCC#N)c1 + O (water)	-115.5	-108.1
COC(=O)c1cccc(CCC#N)c1 + ClCl (chlorine) -> COC(=O)c1cc(CCC#N)ccc1Cl + Cl (hydrogen chloride)	-99.9	-97.5
O=C(C[SiH3])SCCCO + ClCl (chlorine) -> O=C(C[SiH3])SC(Cl)CCO + Cl (hydrogen chloride)	-115.0	-113.0
O=C(C[SiH3])SCCCO + ClCl (chlorine) -> O=C(C[SiH3])SCC(Cl)CO + Cl (hydrogen chloride)	-124.4	-124.3
O=C(C[SiH3])SCCCO + C (methane) -> CCCSC(=O)C[SiH3] + CO (methanol)	31.0	16.8
O=C(C[SiH3])SCCCO + OO (hydrogen peroxide) -> O=C(C[SiH3])S(=O)CCCO + O (water)	-183.5	-178.1
O=C(C[SiH3])SCCCO -> O=CCCSC(=O)C[SiH3] + [H][H] (hydrogen)	77.3	36.4
O=C(C[SiH3])SCCCO + C (methane) -> CCO (ethanol) + CCSC(=O)C[SiH3]	19.6	4.9
O=C(C[SiH3])SCCCO -> C=CCSC(=O)C[SiH3] + O (water)	46.0	-6.0
CSC=CC[SiH3] + O (water) -> CSC(O)CC[SiH3]	-37.9	9.8
CSC=CC[SiH3] + Br (hydrogen bromide) -> CSCC(Br)C[SiH3]	-63.2	-18.1
CSC=CC[SiH3] + OO (hydrogen peroxide) -> CS(=O)C=CC[SiH3] + O (water)	-211.3	-204.6
CSC=CC[SiH3] + ClCl (chlorine) -> [SiH3]CC=CSCCl + Cl (hydrogen chloride)	-108.9	-106.8
CSC=CC[SiH3] + O (water) -> CSCC(O)C[SiH3]	-43.2	4.9
CSC=CC[SiH3] + Br (hydrogen bromide) -> CSC(Br)CC[SiH3]	-59.6	-14.1
CSC=CC[SiH3] + C=CC=C (1,3-butadiene) -> CSC1CC=CCC1C[SiH3]	-154.2	-90.5
CSC=CC[SiH3] + ClCl (chlorine) -> CSC=CC([SiH3])Cl + Cl (hydrogen chloride)	-112.8	-110.4
C=CCNC(=O)CC(C)(C)C + ClCl (chlorine) -> C=CCNC(=O)CC(C)(C)CCl + Cl (hydrogen chloride)	-126.9	-123.8
C=CCNC(=O)CC(C)(C)C + C=CC=C (1,3-butadiene) -> CC(C)(C)CC(=O)NCC1CC=CCC1	-169.3	-105.7
C=CCNC(=O)CC(C)(C)C + Cl (hydrogen chloride) -> CC(C)(C)CC(=O)NCCCCl	-69.2	-23.0
C=CCNC(=O)CC(C)(C)C + Br (hydrogen bromide) -> CC(Br)CNC(=O)CC(C)(C)C	-90.3	-42.0
C=CCNC(=O)CC(C)(C)C + BrBr (bromine) -> CC(C)(C)CC(=O)NCC(Br)CBr	-129.8	-77.5
C=CCNC(=O)CC(C)(C)C + [H][H] (hydrogen) -> CCCNC(=O)CC(C)(C)C	-130.5	-93.8
C=CCNC(=O)CC(C)(C)C + C (methane) -> C=CC (propene) + CNC(=O)CC(C)(C)C	15.6	3.0
C=CCNC(=O)CC(C)(C)C + ClCl (chlorine) -> C=CC(Cl)NC(=O)CC(C)(C)C + Cl (hydrogen chloride)	-126.5	-123.1